**Tautomers, computed (isolated molecules, 298.15 K, ±0.3 to 0.7 kcal/mol)**

tautomer A: tautomer B; ΔH (A to B) (kcal/mol); ΔG (A to B) (kcal/mol)
CCC1CC(F)OC1=O: CCC1=C(O)OC(F)C1; 23.5; 22.8
CC(=O)C(C)(C)CC(C)(C)C: C=C(O)C(C)(C)CC(C)(C)C; 11.9; 12.4
CSC[N+](=O)[O-]: CSC=[N+]([O-])O; 11.1; 11.2
CC(=O)N1CCC(F)CC1=O: C=C(O)N1CCC(F)CC1=O; 16.8; 17.4
CC(=O)N1CCC(F)CC1=O: C=C(O)N1CCC(F)C=C1O; 39.0; 39.5
CC(=O)N1CCC(F)CC1=O: CC(=O)N1CCC(F)C=C1O; 13.1; 13.6
COC(=O)c1ccc(N(N)C=NO)nc1: COC(=O)c1ccc(N(N)CN=O)nc1; 21.3; 20.8
Cc1cccc(C(=O)CC=O)c1: Cc1cccc(C(=O)C=CO)c1; -4.4; -3.3
Cc1cccc(C(=O)CC=O)c1: Cc1cccc(C(O)=CC=O)c1; -4.0; -2.7
O=CCNS(=O)(=O)c1cccc([N+](=O)[O-])c1: O=[N+]([O-])c1cccc(S(=O)(=O)NC=CO)c1; 4.5; 5.0
O=C(NCBr)c1cccc(O)c1: O=C1C=CC=C(C(=O)NCBr)C1; 21.2; 19.7
O=C(NCBr)c1cccc(O)c1: OC(=NCBr)c1cccc(O)c1; 11.8; 12.0
O=C(NCBr)c1cccc(O)c1: O=C1C=CC=C(C(O)=NCBr)C1; 28.8; 28.3